**Calculated bonds broken and formed (gas phase, 298.15 K, bond dissociation enthalpies in kJ/mol, from a machine-learned potential, ±3 kJ/mol)**

CC(=O)C(N)C(=O)OCCc1ccccc1 + C (methane) → COCCc1ccccc1 + CC(=O)C(N)C=O: ΔH 134.0 kJ/mol
  broken: O-C in CC(=O)C(N)C(=O)OCCc1ccccc1 426.1, C-H in C (methane) 438.0
  formed: O-C in COCCc1ccccc1 350.3, C-H in CC(=O)C(N)C=O 379.8